Reaction thermochemistry (calculated, isolated molecules, 298.15 K, ±0.03 eV):

reaction: type | heat of reaction (eV) | Gibbs energy of reaction (eV) | log10 K
- CC(C)(C)CC(C=O)CN + C (methane) → CCC(C)(C)C + NCCC=O: exchange of groups with methane | 0.117 | 0.005 | -0.1
- CC(C)(C)CC(C=O)CN + NO (hydroxylamine) → CC(C)(C)CC(C=NO)CN + O (water): oxime formation | -0.522 | -0.475 | 8.0
- CC(C)(C)CC(C=O)CN + ClCl (chlorine) → CC(C)(C)CC(C=O)C(N)Cl + Cl (hydrogen chloride): chlorination of a saturated carbon | -1.515 | -1.479 | 25.0
- CC(C)(C)CC(C=O)CN + C#N (hydrogen cyanide) → CC(C)(C)CC(CN)C(O)C#N: addition of hydrogen cyanide to the carbonyl group | -0.555 | -0.059 | 1.0
- CC(C)(C)CC(C=O)CN + C (methane) → CC(C)(C)C (neopentane) + CC(C=O)CN: exchange of groups with methane | 0.016 | -0.029 | 0.5
- CC(C)(C)CC(C=O)CN + [H][H] (hydrogen) → CC(C)(C)CC(CN)CO: hydrogenation of the C=O bond | -0.759 | -0.349 | 5.9
- CC(C)(C)CC(C=O)CN + CN (methylamine) → CN=CC(CN)CC(C)(C)C + O (water): imine formation with methylamine | -0.175 | -0.134 | 2.3
- CC(C)(C)CC(C=O)CN + OO (hydrogen peroxide) → CC(C)(C)CC(CN)C(=O)O + O (water): oxidation of the C(=O)-H group with hydrogen peroxide | -3.832 | -3.771 | 63.8
- COC1CCC(C(F)(F)F)CC1 + ClCl (chlorine) → COC1CCC(C(F)(F)F)CC1Cl + Cl (hydrogen chloride): chlorination of a saturated carbon | -1.339 | -1.310 | 22.1
- COC1CCC(C(F)(F)F)CC1 + C (methane) → COC1CCC(C)CC1 + FC(F)F (fluoroform): exchange of groups with methane | 0.424 | 0.336 | -5.7
- COC1CCC(C(F)(F)F)CC1 + ClCl (chlorine) → COC1(Cl)CCC(C(F)(F)F)CC1 + Cl (hydrogen chloride): chlorination of a saturated carbon | -1.542 | -1.493 | 25.2
- COC(=O)c1cccc(C(=O)O)c1[N+](=O)[O-] + O (water) → CO (methanol) + O=C(O)c1cccc(C(=O)O)c1[N+](=O)[O-]: hydrolysis of the C(=O)-O bond | 0.267 | 0.237 | -4.0
- COC(=O)c1cccc(C(=O)O)c1[N+](=O)[O-] → COC(=O)c1ccccc1[N+](=O)[O-] + O=C=O (carbon dioxide): loss of carbon dioxide | -0.433 | -0.908 | 15.3
- COC(=O)c1cccc(C(=O)O)c1[N+](=O)[O-] + ClCl (chlorine) → O=C(O)c1cccc(C(=O)OCCl)c1[N+](=O)[O-] + Cl (hydrogen chloride): chlorination of a saturated carbon | -1.184 | -1.142 | 19.3
- COC(=O)c1cccc(C(=O)O)c1[N+](=O)[O-] + CO (methanol) → COC(=O)c1cccc(C(=O)OC)c1[N+](=O)[O-] + O (water): esterification with methanol | -0.265 | -0.199 | 3.4
- COC(=O)c1cccc(C(=O)O)c1[N+](=O)[O-] + C (methane) → COC=O (methyl formate) + Cc1cccc(C(=O)O)c1[N+](=O)[O-]: exchange of groups with methane | 0.198 | 0.091 | -1.5
- COC(=O)c1cccc(C(=O)O)c1[N+](=O)[O-] + ClCl (chlorine) → COC(=O)c1cc(Cl)cc(C(=O)O)c1[N+](=O)[O-] + Cl (hydrogen chloride): chlorination of the aromatic ring | -1.184 | -1.164 | 19.7
- COC(=O)c1cccc(C(=O)O)c1[N+](=O)[O-] + C (methane) → COC(=O)c1cccc(C)c1[N+](=O)[O-] + O=CO (formic acid): exchange of groups with methane | 0.159 | 0.052 | -0.9
- COC(=O)c1cccc(C(=O)O)c1[N+](=O)[O-] + ClCl (chlorine) → COC(=O)c1c(Cl)ccc(C(=O)O)c1[N+](=O)[O-] + Cl (hydrogen chloride): chlorination of the aromatic ring | -1.081 | -1.057 | 17.9
- COC(=O)c1csnn1 + O[N+](=O)[O-] (nitric acid) → COC(=O)c1nnsc1[N+](=O)[O-] + O (water): nitration of the aromatic ring with nitric acid | -0.598 | -0.543 | 9.2
- COC(=O)c1csnn1 + C (methane) → COC=O (methyl formate) + Cc1csnn1: exchange of groups with methane | 0.207 | 0.102 | -1.7
- COC(=O)c1csnn1 + ClCl (chlorine) → COC(=O)c1nnsc1Cl + Cl (hydrogen chloride): chlorination of the aromatic ring | -0.908 | -0.881 | 14.9
- COC(=O)c1csnn1 + ClCl (chlorine) → O=C(OCCl)c1csnn1 + Cl (hydrogen chloride): chlorination of a saturated carbon | -1.190 | -1.156 | 19.5
- COC(=O)c1csnn1 + O (water) → CO (methanol) + O=C(O)c1csnn1: hydrolysis of the C(=O)-O bond | 0.204 | 0.168 | -2.8
- O=C1NC(=O)C(c2ccc(F)cc2)C1CCO + ClCl (chlorine) → O=C1NC(=O)C(Cl)(c2ccc(F)cc2)C1CCO + Cl (hydrogen chloride): chlorination of a saturated carbon | -1.077 | -1.033 | 17.5
- O=C1NC(=O)C(c2ccc(F)cc2)C1CCO + ClCl (chlorine) → O=C1NC(=O)C(c2ccc(F)cc2Cl)C1CCO + Cl (hydrogen chloride): chlorination of the aromatic ring | -1.262 | -1.215 | 20.5
- O=C1NC(=O)C(c2ccc(F)cc2)C1CCO + C (methane) → CC1C(=O)NC(=O)C1c1ccc(F)cc1 + CCO (ethanol): exchange of groups with methane | 0.178 | 0.043 | -0.7
- O=C1NC(=O)C(c2ccc(F)cc2)C1CCO + ClCl (chlorine) → O=C1NC(=O)C(Cl)(CCO)C1c1ccc(F)cc1 + Cl (hydrogen chloride): chlorination of a saturated carbon | -1.159 | -1.132 | 19.1
- O=C1NC(=O)C(c2ccc(F)cc2)C1CCO + O[N+](=O)[O-] (nitric acid) → O=C1NC(=O)C(c2ccc(F)c([N+](=O)[O-])c2)C1CCO + O (water): nitration of the aromatic ring with nitric acid | -0.987 | -0.936 | 15.8
- O=C1NC(=O)C(c2ccc(F)cc2)C1CCO + ClCl (chlorine) → O=C1NC(=O)C(c2ccc(F)c(Cl)c2)C1CCO + Cl (hydrogen chloride): chlorination of the aromatic ring | -1.142 | -1.109 | 18.7
- O=C1NC(=O)C(c2ccc(F)cc2)C1CCO → O=CCC1C(=O)NC(=O)C1c1ccc(F)cc1 + [H][H] (hydrogen): loss of hydrogen from the alcohol | 0.753 | 0.363 | -6.1
- O=C1NC(=O)C(c2ccc(F)cc2)C1CCO + O[N+](=O)[O-] (nitric acid) → O=C1NC(=O)C(c2ccc(F)cc2[N+](=O)[O-])C1CCO + O (water): nitration of the aromatic ring with nitric acid | -1.188 | -1.083 | 18.3
- O=C(CO)COP(=O)(O)O + C#N (hydrogen cyanide) → N#CC(O)(CO)COP(=O)(O)O: addition of hydrogen cyanide to the carbonyl group | -0.581 | -0.073 | 1.2
- O=C(CO)COP(=O)(O)O + C (methane) → CCOP(=O)(O)O + O=CCO: exchange of groups with methane | 0.381 | 0.236 | -4.0
- O=C(CO)COP(=O)(O)O + O (water) → O=C(CO)CO + O=P(O)(O)O (phosphoric acid): hydrolysis of the phosphate | 0.105 | 0.024 | -0.4
- O=C(CO)COP(=O)(O)O + CN (methylamine) → CN=C(CO)COP(=O)(O)O + O (water): imine formation with methylamine | -0.040 | 0.041 | -0.7
- O=C(CO)COP(=O)(O)O + ClCl (chlorine) → O=C(CO)C(Cl)OP(=O)(O)O + Cl (hydrogen chloride): chlorination of a saturated carbon | -1.124 | -1.092 | 18.5
- O=C(CO)COP(=O)(O)O + NO (hydroxylamine) → O=P(O)(O)OCC(CO)=NO + O (water): oxime formation | -0.477 | -0.333 | 5.6
- O=C(CO)COP(=O)(O)O → O=CC(=O)COP(=O)(O)O + [H][H] (hydrogen): loss of hydrogen from the alcohol | 1.055 | 0.673 | -11.4
- O=C(CO)COP(=O)(O)O + CO (methanol) → COC(O)(CO)COP(=O)(O)O: addition of methanol to the carbonyl group | -0.563 | 0.051 | -0.9